**Computed reaction thermochemistry (isolated molecules, 298.15 K, ±0.4 to 1 kcal/mol)**

| reaction | type | ΔH (kcal/mol) | Gibbs energy of reaction (kcal/mol) |
| --- | --- | --- | --- |
| COC(=O)CNC(=O)c1cccc(C=O)c1 + water (O) = methanol (CO) + O=Cc1cccc(C(=O)NCC(=O)O)c1 | hydrolysis of the C(=O)-O bond | 5.3 | 4.0 |
| COC(=O)CNC(=O)c1cccc(C=O)c1 + methane (C) = CCNC(=O)c1cccc(C=O)c1 + methyl formate (COC=O) | exchange of groups with methane | 8.9 | 6.6 |
| COC(=O)CNC(=O)c1cccc(C=O)c1 + hydrogen ([H][H]) = COC(=O)CNC(=O)c1cccc(CO)c1 | hydrogenation of the C=O bond | -14.1 | -5.8 |
| COC(=O)CNC(=O)c1cccc(C=O)c1 + water (O) = COC(=O)CNC(=O)c1cccc(C(O)O)c1 | hydration of the carbonyl group | -2.6 | 9.1 |
| [C-]#[N+]CCC(=O)O + methylamine (CN) = [C-]#[N+]CCC(=O)NC + water (O) | condensation of the acid with methylamine | -7.2 | -6.4 |
| [C-]#[N+]CCC(=O)O + chlorine (ClCl) = [C-]#[N+]C(Cl)CC(=O)O + hydrogen chloride (Cl) | chlorination of a saturated carbon | -24.5 | -23.7 |
| [C-]#[N+]CCC(=O)O + methane (C) = acetic acid (CC(=O)O) + [C-]#[N+]CC | exchange of groups with methane | 1.1 | -1.0 |
| [C-]#[N+]CCC(=O)O = N#CCCC(=O)O | rearrangement of the isocyanide to the nitrile | -22.9 | -22.7 |
| Cc1ncc(-c2ccccc2)cn1 + chlorine (ClCl) = ClCc1ncc(-c2ccccc2)cn1 + hydrogen chloride (Cl) | chlorination of a saturated carbon | -25.4 | -24.1 |
| Cc1ncc(-c2ccccc2)cn1 + chlorine (ClCl) = Cc1ncc(-c2ccccc2)c(Cl)n1 + hydrogen chloride (Cl) | chlorination of the aromatic ring | -29.7 | -29.0 |
| Cc1ncc(-c2ccccc2)cn1 + chlorine (ClCl) = Cc1ncc(-c2ccccc2Cl)cn1 + hydrogen chloride (Cl) | chlorination of the aromatic ring | -27.7 | -27.1 |
| Cc1ncc(-c2ccccc2)cn1 + nitric acid (O[N+](=O)[O-]) = Cc1ncc(-c2cccc([N+](=O)[O-])c2)cn1 + water (O) | nitration of the aromatic ring with nitric acid | -29.7 | -28.2 |
| NC=CCO + water (O) = NC(O)CCO | addition of water to the C=C bond | -12.8 | -1.2 |
| NC=CCO + hydrogen bromide (Br) = NC(Br)CCO | addition of hydrogen bromide to the C=C bond | -18.4 | -7.4 |
| NC=CCO = NC=CC=O + hydrogen ([H][H]) | loss of hydrogen from the alcohol | 6.7 | -1.6 |
| NC=CCO + hydrogen ([H][H]) = NCCCO | hydrogenation of the C=C bond | -25.3 | -16.2 |
| COCNC(=O)C(CS(C)(=O)=O)C(=O)O + methane (C) = COCNC(C)=O + CS(=O)(=O)CCC(=O)O | exchange of groups with methane | 4.9 | 0.6 |
| COCNC(=O)C(CS(C)(=O)=O)C(=O)O + methanol (CO) = COCNC(=O)C(CS(C)(=O)=O)C(=O)OC + water (O) | esterification with methanol | -3.3 | -2.1 |
| COCNC(=O)C(CS(C)(=O)=O)C(=O)O + water (O) = COCN + CS(=O)(=O)CC(C(=O)O)C(=O)O | hydrolysis of the C(=O)-N bond | 10.5 | 8.0 |
| COCNC(=O)C(CS(C)(=O)=O)C(=O)O = COCNC(=O)CCS(C)(=O)=O + carbon dioxide (O=C=O) | loss of carbon dioxide | -6.1 | -17.6 |
| CCc1cc(C(C)C)nc(CO)n1 + methane (C) = propane (CCC) + CCc1cc(C)nc(CO)n1 | exchange of groups with methane | 4.3 | 1.9 |
| CCc1cc(C(C)C)nc(CO)n1 = CCc1cc(C(C)C)nc(C=O)n1 + hydrogen ([H][H]) | loss of hydrogen from the alcohol | 22.3 | 13.6 |
| CCc1cc(C(C)C)nc(CO)n1 + chlorine (ClCl) = CCc1nc(CO)nc(C(C)C)c1Cl + hydrogen chloride (Cl) | chlorination of the aromatic ring | -27.3 | -26.5 |
| CCc1cc(C(C)C)nc(CO)n1 + nitric acid (O[N+](=O)[O-]) = CCc1nc(CO)nc(C(C)C)c1[N+](=O)[O-] + water (O) | nitration of the aromatic ring with nitric acid | -24.1 | -22.5 |
| CC(=O)NCC(=O)C=CCCc1ccccc1 + hydrogen ([H][H]) = CC(=O)NCC(O)C=CCCc1ccccc1 | hydrogenation of the C=O bond | -12.5 | -3.1 |
| CC(=O)NCC(=O)C=CCCc1ccccc1 + hydrogen cyanide (C#N) = CC(=O)NCC(O)(C#N)C=CCCc1ccccc1 | addition of hydrogen cyanide to the carbonyl group | -11.2 | 1.2 |
| CC(=O)NCC(=O)C=CCCc1ccccc1 + methylamine (CN) = CN=C(C=CCCc1ccccc1)CNC(C)=O + water (O) | imine formation with methylamine | 2.6 | 4.6 |
| CC(=O)NCC(=O)C=CCCc1ccccc1 + water (O) = CC(=O)NCC(O)(O)C=CCCc1ccccc1 | hydration of the carbonyl group | -6.5 | 6.6 |
| CC(=O)OCS(=O)(=O)NCC(C)(C)C + methane (C) = ethane (CC) + CC(=O)OCS(=O)(=O)NCC(C)C | exchange of groups with methane | 5.7 | 4.1 |
| CC(=O)OCS(=O)(=O)NCC(C)(C)C + chlorine (ClCl) = CC(C)(C)CNS(=O)(=O)COC(=O)CCl + hydrogen chloride (Cl) | chlorination of a saturated carbon | -23.0 | -22.0 |
| CC(=O)OCS(=O)(=O)NCC(C)(C)C + methane (C) = neopentane (CC(C)(C)C) + CNS(=O)(=O)COC(C)=O | exchange of groups with methane | 5.1 | 3.7 |
| CC(=O)OCS(=O)(=O)NCC(C)(C)C + water (O) = acetic acid (CC(=O)O) + CC(C)(C)CNS(=O)(=O)CO | hydrolysis of the C(=O)-O bond | 0.6 | -1.5 |